Reaction thermochemistry, calculated (isolated molecules, 298.15 K, machine-learned potential, ±0.4 kcal/mol)

{"reaction": "ClCOCBr + O ⇌ OCOCBr + Cl", "reaction_enthalpy_kcal_per_mol": 0.3}
{"reaction": "ClCOCBr + N ⇌ NCOCCl + Br", "reaction_enthalpy_kcal_per_mol": -0.3}
{"reaction": "ClCOCBr + Cl ⇌ ClCOCCl + Br", "reaction_enthalpy_kcal_per_mol": 1.6}
{"reaction": "ClCOCBr + ClCl ⇌ ClC(Cl)OCBr + Cl", "reaction_enthalpy_kcal_per_mol": -25.4}